Calculated positions (Å), relaxed positions (Å), forces (eV/Å, ±0.009) and work on the way back, half of force times distance (eV), a distorted molecule. Atoms in the order of the SMILES, hydrogens last

O=C[C@H](C[SiH3])[C@H]1CO1

18
positions, relaxed positions, forces, work
O 2.125 1.535 -1.781 2.050 1.508 -1.791 -2.092 -2.455 0.608 0.109
C 1.455 0.477 -1.673 1.484 0.446 -1.701 5.109 1.265 -3.444 0.103
C 0.378 0.216 -0.792 0.349 0.166 -0.735 -0.959 -1.750 4.387 0.183
C 0.074 1.271 0.243 0.049 1.357 0.169 -2.898 3.000 -3.232 0.285
Si -1.500 1.217 1.295 -1.461 1.146 1.258 0.761 -2.572 -1.060 0.126
C 0.708 -1.080 0.047 0.688 -1.079 0.048 -0.796 1.847 -1.914 0.008
C -0.297 -2.077 0.309 -0.307 -2.117 0.307 0.817 -1.649 1.773 0.027
O 0.648 -2.236 -0.713 0.700 -2.299 -0.694 0.840 -1.275 -1.273 0.050
H 1.840 -0.434 -2.350 1.771 -0.408 -2.337 -1.085 1.544 1.296 0.066
H -0.494 -0.032 -1.327 -0.518 -0.081 -1.359 -1.103 -0.367 -0.945 0.037
H 0.900 1.563 0.773 0.921 1.571 0.792 2.195 0.422 1.507 0.039
H -0.100 2.227 -0.439 -0.089 2.246 -0.448 0.241 -1.335 1.374 -0.018
H -1.773 2.428 1.955 -1.786 2.424 1.921 -0.205 1.256 0.605 -0.011
H -1.269 0.096 2.260 -1.241 0.119 2.296 -0.297 0.367 0.059 0.001
H -2.641 0.782 0.421 -2.610 0.723 0.429 0.250 0.285 0.231 -0.004
H 1.526 -0.988 0.694 1.513 -0.980 0.746 1.147 0.141 0.884 0.016
H -0.122 -2.813 1.123 -0.203 -2.751 1.177 -0.303 0.831 -0.350 0.029
H -1.284 -1.997 -0.004 -1.311 -1.986 -0.075 -1.621 0.445 -0.506 0.042

Sum of the work: 1.087 eV. Energy above the relaxed shape: 1.099 eV